**Electron affinities of radicals (computed, gas phase, 298.15 K, ±0.019 eV)**

radical: anion; electron affinity (eV)
- N#C[C](N)CCF: N#C[C-](N)CCF; 1.104
- N#CC([NH])CCF: N#CC([NH-])CCF; 1.908